## Bond dissociation enthalpy by substituent, calculated (isolated molecules, 298.15 K, from a machine-learned potential, ±0.02 eV)

substituent: molecule, product, bond dissociation enthalpy (eV)
- formyl: COC(=O)COC(=O)c1cccc(C=O)c1, COC(=O)COC(=O)c1[c]ccc(C=O)c1 + [H], 4.944
- ethynyl: C#Cc1cccc(C(=O)OCC(=O)OC)c1, C#Cc1cc[c]c(C(=O)OCC(=O)OC)c1 + [H], 4.954
- bromo: COC(=O)COC(=O)c1cccc(Br)c1, COC(=O)COC(=O)c1[c]ccc(Br)c1 + [H], 4.992
- vinyl: C=Cc1cccc(C(=O)OCC(=O)OC)c1, C=Cc1cc[c]c(C(=O)OCC(=O)OC)c1 + [H], 4.950
- cyclopropyl: COC(=O)COC(=O)c1cccc(C2CC2)c1, COC(=O)COC(=O)c1[c]ccc(C2CC2)c1 + [H], 4.959
- aminomethyl: COC(=O)COC(=O)c1cccc(CN)c1, COC(=O)COC(=O)c1[c]ccc(CN)c1 + [H], 4.939
- amino: COC(=O)COC(=O)c1cccc(N)c1, COC(=O)COC(=O)c1[c]ccc(N)c1 + [H], 4.975
- H: COC(=O)COC(=O)c1ccccc1, COC(=O)COC(=O)c1[c]cccc1 + [H], 4.933
- mercapto: COC(=O)COC(=O)c1cccc(S)c1, COC(=O)COC(=O)c1[c]ccc(S)c1 + [H], 4.965
- methyl: COC(=O)COC(=O)c1cccc(C)c1, COC(=O)COC(=O)c1[c]ccc(C)c1 + [H], 4.946
- hydroxy: COC(=O)COC(=O)c1cccc(O)c1, COC(=O)COC(=O)c1[c]ccc(O)c1 + [H], 4.977
- isopropyl: COC(=O)COC(=O)c1cccc(C(C)C)c1, COC(=O)COC(=O)c1[c]ccc(C(C)C)c1 + [H], 4.945
- hydroxymethyl: COC(=O)COC(=O)c1cccc(CO)c1, COC(=O)COC(=O)c1[c]ccc(CO)c1 + [H], 4.943
- methoxy: COC(=O)COC(=O)c1cccc(OC)c1, COC(=O)COC(=O)c1[c]ccc(OC)c1 + [H], 4.981
- tert-butyl: COC(=O)COC(=O)c1cccc(C(C)(C)C)c1, COC(=O)COC(=O)c1[c]ccc(C(C)(C)C)c1 + [H], 4.946
- chloro: COC(=O)COC(=O)c1cccc(Cl)c1, COC(=O)COC(=O)c1[c]ccc(Cl)c1 + [H], 4.970
- nitro: COC(=O)COC(=O)c1cccc([N+](=O)[O-])c1, COC(=O)COC(=O)c1[c]ccc([N+](=O)[O-])c1 + [H], 4.978
- acetamido: COC(=O)COC(=O)c1cccc(NC(C)=O)c1, COC(=O)COC(=O)c1[c]ccc(NC(C)=O)c1 + [H], 4.967
- acetoxy: COC(=O)COC(=O)c1cccc(OC(C)=O)c1, COC(=O)COC(=O)c1[c]ccc(OC(C)=O)c1 + [H], 4.963
- dimethylamino: COC(=O)COC(=O)c1cccc(N(C)C)c1, COC(=O)COC(=O)c1[c]ccc(N(C)C)c1 + [H], 4.979

- carboxy: CNC(=O)C(N)C(=O)O, C[N]C(=O)C(N)C(=O)O + [H], 4.822
- propargyl: C#CCC(N)C(=O)NC, C#CCC(N)C(=O)[N]C + [H], 4.700
- carboxymethyl: CNC(=O)C(N)CC(=O)O, C[N]C(=O)C(N)CC(=O)O + [H], 4.743
- benzyl: CNC(=O)C(N)Cc1ccccc1, C[N]C(=O)C(N)Cc1ccccc1 + [H], 4.758
- bromo: CNC(=O)C(N)Br, C[N]C(=O)C(N)Br + [H], 4.648
- phenyl: CNC(=O)C(N)c1ccccc1, C[N]C(=O)C(N)c1ccccc1 + [H], 4.705
- 4-(trifluoromethyl)phenyl: CNC(=O)C(N)c1ccc(C(F)(F)F)cc1, C[N]C(=O)C(N)c1ccc(C(F)(F)F)cc1 + [H], 4.691
- 4-pyridyl: CNC(=O)C(N)c1ccncc1, C[N]C(=O)C(N)c1ccncc1 + [H], 4.734
- isopropenyl: C=C(C)C(N)C(=O)NC, C=C(C)C(N)C(=O)[N]C + [H], 4.723
- hydroxymethyl: CNC(=O)C(N)CO, C[N]C(=O)C(N)CO + [H], 4.755
- 4-cyanophenyl: CNC(=O)C(N)c1ccc(C#N)cc1, C[N]C(=O)C(N)c1ccc(C#N)cc1 + [H], 4.762
- fluoromethyl: CNC(=O)C(N)CF, C[N]C(=O)C(N)CF + [H], 4.737
- trifluoromethyl: CNC(=O)C(N)C(F)(F)F, C[N]C(=O)C(N)C(F)(F)F + [H], 4.705
- 4-nitrophenyl: CNC(=O)C(N)c1ccc([N+](=O)[O-])cc1, C[N]C(=O)C(N)c1ccc([N+](=O)[O-])cc1 + [H], 4.697
- dihydroxyboryl: CNC(=O)C(N)B(O)O, C[N]C(=O)C(N)B(O)O + [H], 4.836
- difluoromethyl: CNC(=O)C(N)C(F)F, C[N]C(=O)C(N)C(F)F + [H], 4.809
- cyclopropyl: CNC(=O)C(N)C1CC1, C[N]C(=O)C(N)C1CC1 + [H], 4.734
- cyano: CNC(=O)C(N)C#N, C[N]C(=O)C(N)C#N + [H], 4.716
- ethyl: CCC(N)C(=O)NC, CCC(N)C(=O)[N]C + [H], 4.718
- aminomethyl: CNC(=O)C(N)CN, C[N]C(=O)C(N)CN + [H], 4.850

- H: CC(=O)CCC(=O)C(C)=O, [CH2]C(=O)C(=O)CCC(C)=O + [H], 4.134
- hydroxymethyl: CC(=O)CCC(=O)C(=O)CCO, CC(=O)CCC(=O)C(=O)[CH]CO + [H], 4.011
- fluoro: CC(=O)CCC(=O)C(=O)CF, CC(=O)CCC(=O)C(=O)[CH]F + [H], 3.889
- acetyl: CC(=O)CCC(=O)C(=O)CC(C)=O, CC(=O)[CH]C(=O)C(=O)CCC(C)=O + [H], 3.957
- 4-pyridyl: CC(=O)CCC(=O)C(=O)Cc1ccncc1, CC(=O)CCC(=O)C(=O)[CH]c1ccncc1 + [H], 3.661
- methyl: CCC(=O)C(=O)CCC(C)=O, C[CH]C(=O)C(=O)CCC(C)=O + [H], 3.888
- trimethylsilyl: CC(=O)CCC(=O)C(=O)C[Si](C)(C)C, CC(=O)CCC(=O)C(=O)[CH][Si](C)(C)C + [H], 4.195